# Electron affinities of radicals, computed (gas phase, 298.15 K, ±0.5 kcal/mol)

radical: anion, electron affinity (kcal/mol)
[O]C(=O)CC#CCS: O=C([O-])CC#CCS, 88.0
O=C(O)[CH]C#CCS: O=C(O)[CH-]C#CCS, 52.9
O=C(O)CC#CC[S]: O=C(O)CC#CC[S-], 66.4
CC(C)CN=CCC[NH]: CC(C)CN=CCC[NH-], 22.6